## Reaction thermochemistry (calculated, gas phase, 298.15 K, ±0.6 kcal/mol)

reaction: heat of reaction (kcal/mol); Gibbs energy of reaction (kcal/mol)
- COCC(O)C[N+](=O)[O-] + ClCl ⇌ O=[N+]([O-])CC(O)COCCl + Cl: -31.2; -30.1
- COCC(O)C[N+](=O)[O-] ⇌ COCC(=O)C[N+](=O)[O-] + [H][H]: 20.6; 11.7
- COCC(O)Cc1ccccc1 + ClCl ⇌ COCC(O)C(Cl)c1ccccc1 + Cl: -28.5; -27.9
- COCC(O)Cc1ccccc1 + ClCl ⇌ OC(COCCl)Cc1ccccc1 + Cl: -32.3; -31.3
- COCC(O)Cc1ccco1 ⇌ COCC(=O)Cc1ccco1 + [H][H]: 18.5; 9.3
- COCC(O)Cc1ccco1 + ClCl ⇌ COCC(O)C(Cl)c1ccco1 + Cl: -27.4; -26.7
- COCC(O)[Si](C)(C)C ⇌ COCC(=O)[Si](C)(C)C + [H][H]: 19.7; 10.4
- COCC(O)[Si](C)(C)C + ClCl ⇌ COCC(O)(Cl)[Si](C)(C)C + Cl: -34.9; -33.9